# Calculated isomers of C7H10O2S (isolated molecules, 298.15 K, ±0.009 eV)

isomer	relative enthalpy (eV)
C=C[C@H](C=O)S/C=C/OC	0.000
C=C[C@H](C=O)S/C=C\OC	0.109